# Conformers (calculated, isolated molecules, atoms numbered as in the SMILES, hydrogens last, ±0.1 kcal/mol)

## Cc1ccc([C@H](N)C(=O)NCB(O)O)cc1

| conformer | shape | ΔE (kcal/mol) |
| --- | --- | --- |
| 1 | C4-C5-C6-N7 81°; C5-C6-N7-H23 -35°; C5-C6-C8-O9 -47°; C6-C8-N10-C11 173°; C8-N10-C11-B12 65°; hydrogen bond N10-H···N7 2.10 Å; hydrogen bond O13-H···O9 1.77 Å | 0.00 |
| 2 | C4-C5-C6-N7 57°; C5-C6-N7-H23 33°; C5-C6-C8-O9 93°; C6-C8-N10-C11 180°; C8-N10-C11-B12 -62°; hydrogen bond O14-H···O9 1.79 Å | 1.36 |
| 3 | C4-C5-C6-N7 -111°; C5-C6-N7-H23 -44°; C5-C6-C8-O9 141°; C6-C8-N10-C11 176°; C8-N10-C11-B12 62°; hydrogen bond O14-H···O9 1.78 Å | 1.42 |
| 4 | C4-C5-C6-N7 59°; C5-C6-N7-H23 31°; C5-C6-C8-O9 94°; C6-C8-N10-C11 167°; C8-N10-C11-B12 69°; hydrogen bond O14-H···O9 1.82 Å | 5.04 |
| 5 | C4-C5-C6-N7 -100°; C5-C6-N7-H23 -178°; C5-C6-C8-O9 102°; C6-C8-N10-C11 173°; C8-N10-C11-B12 -174° | 7.85 |

## Cc1ccc([C@H](N)C(=O)NCC(F)(F)F)cc1

| conformer | shape | ΔE (kcal/mol) |
| --- | --- | --- |
| 1 | C4-C5-C6-N7 24°; C5-C6-N7-H24 49°; C5-C6-C8-O9 -81°; C6-C8-N10-C11 -178°; C8-N10-C11-C12 -109° | 0.00 |
| 2 | C4-C5-C6-N7 -150°; C5-C6-N7-H24 44°; C5-C6-C8-O9 -79°; C6-C8-N10-C11 -172°; C8-N10-C11-C12 108° | 0.15 |
| 3 | C4-C5-C6-N7 -148°; C5-C6-N7-H24 44°; C5-C6-C8-O9 -79°; C6-C8-N10-C11 -169°; C8-N10-C11-C12 106° | 0.15 |
| 4 | C4-C5-C6-N7 -140°; C5-C6-N7-H24 162°; C5-C6-C8-O9 -79°; C6-C8-N10-C11 -171°; C8-N10-C11-C12 106° | 0.17 |
| 5 | C4-C5-C6-N7 75°; C5-C6-N7-H24 -42°; C5-C6-C8-O9 136°; C6-C8-N10-C11 176°; C8-N10-C11-C12 -101° | 1.74 |

## Cc1ccc([C@H](N)C(=O)NCP(C)C)cc1

| conformer | shape | ΔE (kcal/mol) |
| --- | --- | --- |
| 1 | C4-C5-C6-N7 -152°; C5-C6-N7-H23 164°; C5-C6-C8-O9 -80°; C6-C8-N10-C11 -177°; C8-N10-C11-P12 -100° | 0.00 |
| 2 | C4-C5-C6-N7 -155°; C5-C6-N7-H23 47°; C5-C6-C8-O9 -79°; C6-C8-N10-C11 -179°; C8-N10-C11-P12 -103° | 0.50 |
| 3 | C4-C5-C6-N7 -160°; C5-C6-N7-H23 50°; C5-C6-C8-O9 -81°; C6-C8-N10-C11 -179°; C8-N10-C11-P12 -104° | 0.51 |
| 4 | C4-C5-C6-N7 81°; C5-C6-N7-H23 -42°; C5-C6-C8-O9 -36°; C6-C8-N10-C11 178°; C8-N10-C11-P12 103°; hydrogen bond N10-H···N7 2.12 Å | 1.18 |
| 5 | C4-C5-C6-N7 70°; C5-C6-N7-H23 79°; C5-C6-C8-O9 -47°; C6-C8-N10-C11 179°; C8-N10-C11-P12 103°; hydrogen bond N10-H···N7 2.11 Å | 1.69 |

## Cc1ccc(CNC(=O)[C@H](C)N)cc1

| conformer | shape | ΔE (kcal/mol) |
| --- | --- | --- |
| 1 | C4-C5-C6-N7 -109°; C5-C6-N7-C8 -93°; C6-N7-C8-O9 -3°; N7-C8-C10-C11 101°; C8-C10-N12-H27 160° | 0.00 |
| 2 | C4-C5-C6-N7 -108°; C5-C6-N7-C8 -93°; C6-N7-C8-O9 -4°; N7-C8-C10-C11 100°; C8-C10-N12-H27 -81° | 0.01 |
| 3 | C4-C5-C6-N7 -67°; C5-C6-N7-C8 95°; C6-N7-C8-O9 2°; N7-C8-C10-C11 147°; C8-C10-N12-H27 -160°; hydrogen bond N7-H···N12 2.13 Å | 0.37 |
| 4 | C4-C5-C6-N7 -98°; C5-C6-N7-C8 -86°; C6-N7-C8-O9 -6°; N7-C8-C10-C11 141°; C8-C10-N12-H27 83° | 0.48 |

## Cc1ccc(CNC(=O)[C@H](N)B(O)O)cc1

| conformer | shape | ΔE (kcal/mol) |
| --- | --- | --- |
| 1 | C4-C5-C6-N7 -115°; C5-C6-N7-C8 -97°; C6-N7-C8-O9 -5°; N7-C8-C10-N11 2°; C8-C10-N11-H26 -140°; hydrogen bond N7-H···N11 2.14 Å; hydrogen bond N11-H···O14 2.29 Å; hydrogen bond O13-H···O9 1.88 Å | 0.00 |
| 2 | C4-C5-C6-N7 72°; C5-C6-N7-C8 -95°; C6-N7-C8-O9 -5°; N7-C8-C10-N11 1°; C8-C10-N11-H26 -141°; hydrogen bond N7-H···N11 2.13 Å; hydrogen bond N11-H···O13 2.29 Å; hydrogen bond O14-H···O9 1.88 Å | 0.04 |
| 3 | C4-C5-C6-N7 63°; C5-C6-N7-C8 -157°; C6-N7-C8-O9 4°; N7-C8-C10-N11 175°; C8-C10-N11-H26 120°; hydrogen bond N7-H···O14 2.19 Å; hydrogen bond N11-H···O9 2.08 Å; hydrogen bond O13-H···N11 2.06 Å | 4.26 |
| 4 | C4-C5-C6-N7 -73°; C5-C6-N7-C8 95°; C6-N7-C8-O9 12°; N7-C8-C10-N11 -153°; C8-C10-N11-H26 73°; hydrogen bond O13-H···N11 2.14 Å | 6.76 |
| 5 | C4-C5-C6-N7 89°; C5-C6-N7-C8 169°; C6-N7-C8-O9 -2°; N7-C8-C10-N11 -17°; C8-C10-N11-H26 -92° | 12.10 |

## Cc1ccc(CNC(=O)[C@H](N)C=O)cc1

| conformer | shape | ΔE (kcal/mol) |
| --- | --- | --- |
| 1 | C4-C5-C6-N7 -112°; C5-C6-N7-C8 -96°; C6-N7-C8-O9 -4°; N7-C8-C10-N11 3°; C8-C10-N11-H25 109°; hydrogen bond N7-H···N11 2.16 Å; hydrogen bond N11-H···O13 2.15 Å | 0.00 |
| 2 | C4-C5-C6-N7 77°; C5-C6-N7-C8 -91°; C6-N7-C8-O9 -5°; N7-C8-C10-N11 5°; C8-C10-N11-H25 108°; hydrogen bond N7-H···N11 2.16 Å; hydrogen bond N11-H···O13 2.15 Å | 0.04 |
| 3 | C4-C5-C6-N7 -108°; C5-C6-N7-C8 -94°; C6-N7-C8-O9 -4°; N7-C8-C10-N11 4°; C8-C10-N11-H25 110°; hydrogen bond N7-H···N11 2.16 Å; hydrogen bond N11-H···O13 2.15 Å | 0.04 |
| 4 | C4-C5-C6-N7 -84°; C5-C6-N7-C8 154°; C6-N7-C8-O9 0°; N7-C8-C10-N11 7°; C8-C10-N11-H25 107°; hydrogen bond N7-H···N11 2.17 Å; hydrogen bond N11-H···O13 2.16 Å | 0.75 |